**Calculated bonds broken and formed (gas phase, 298.15 K, bond dissociation enthalpies in kJ/mol, machine-learned potential, ±2 kJ/mol)**

C[Si](C)(C)C1CCC=CC1CC(=O)O + hydrogen sulfide (S) → O=C(O)S + CC1C=CCCC1[Si](C)(C)C: ΔH 22 kJ/mol
  broken: C-C in C[Si](C)(C)C1CCC=CC1CC(=O)O 393, S-H in hydrogen sulfide (S) 380
  formed: C-S in O=C(O)S 327, C-H in CC1C=CCCC1[Si](C)(C)C 424

CCc1ccncc1C(C)C + hydrogen bromide (Br) → bromomethane (CBr) + Cc1ccncc1C(C)C: ΔH 19 kJ/mol
  broken: C-C in CCc1ccncc1C(C)C 330, Br-H in hydrogen bromide (Br) 365
  formed: C-Br in bromomethane (CBr) 294, C-H in Cc1ccncc1C(C)C 382